Calculated vibrations (isolated molecules, harmonic)

**O=C(CCl)N(O)[C@@]1(F)C[C@@]2(F)C[C@H](NOCCO)N[C@@H]2[C@@H]1S, C11H18ClF2N3O4S**

Frequencies (harmonic, cm-1): 18, 24, 33, 56, 58, 64, 84, 101, 135, 146, 169, 173, 190, 206, 210, 236, 260, 284, 290, 299, 316, 331, 358, 370, 399, 413, 424, 446, 468, 510, 523, 534, 551, 582, 623, 629, 643, 662, 709, 729, 737, 775, 811, 818, 827, 852, 865, 886, 903, 907, 920, 943, 954, 986, 1006, 1018, 1068, 1076, 1082, 1096, 1111, 1133, 1134, 1148, 1169, 1173, 1182, 1187, 1198, 1238, 1246, 1248, 1265, 1278, 1286, 1299, 1301, 1320, 1328, 1347, 1364, 1377, 1389, 1400, 1408, 1416, 1436, 1463, 1470, 1473, 1482, 1483, 1504, 1515, 1516, 1696, 2728, 3004, 3020, 3025, 3059, 3082, 3085, 3093, 3107, 3124, 3127, 3146, 3148, 3194, 3458, 3481, 3483, 3809
Zero-point energy: 195.8 kcal/mol
Entropy at 298.15 K (vibrations below 60 cm^-1 counted as 60): 648.1 J/(mol K)
Rotational constants (GHz): 0.494, 0.127, 0.121

**O=C(CCl)N[C@@H](O)NC(=O)c1cccc(O)c1, C10H11ClN2O4**

Frequencies (harmonic, cm-1): 19, 21, 46, 69, 76, 88, 119, 138, 179, 196, 231, 270, 284, 363, 384, 401, 418, 436, 472, 480, 494, 539, 570, 591, 607, 617, 638, 688, 692, 724, 765, 807, 816, 857, 901, 914, 941, 972, 992, 996, 1016, 1047, 1104, 1122, 1135, 1166, 1183, 1203, 1206, 1261, 1266, 1291, 1320, 1348, 1352, 1358, 1368, 1457, 1461, 1491, 1532, 1555, 1576, 1648, 1658, 1707, 1726, 3009, 3108, 3171, 3186, 3192, 3205, 3215, 3566, 3618, 3655, 3839
Zero-point energy: 133.1 kcal/mol
Entropy at 298.15 K (vibrations below 60 cm^-1 counted as 60): 544.0 J/(mol K)
Rotational constants (GHz): 1.059, 0.161, 0.145

**O=C(CCl)N[C@@H]1C[C@@H](O)[C@@H](C(F)(F)F)N[C@H]1O, C8H12ClF3N2O3**

Frequencies (harmonic, cm-1): 27, 35, 52, 73, 94, 114, 139, 150, 152, 190, 257, 284, 294, 312, 334, 345, 358, 382, 394, 419, 463, 501, 515, 532, 539, 570, 602, 623, 702, 747, 780, 787, 816, 892, 905, 921, 940, 947, 995, 1049, 1092, 1109, 1123, 1132, 1152, 1157, 1194, 1204, 1205, 1237, 1254, 1282, 1288, 1291, 1305, 1316, 1338, 1363, 1373, 1382, 1403, 1426, 1441, 1459, 1461, 1499, 1508, 1580, 1731, 3046, 3050, 3062, 3072, 3083, 3110, 3126, 3174, 3477, 3630, 3824, 3837
Zero-point energy: 138.7 kcal/mol
Entropy at 298.15 K (vibrations below 60 cm^-1 counted as 60): 547.2 J/(mol K)
Rotational constants (GHz): 1.054, 0.178, 0.175

**O=C(CCl)N[C@@H]1C[C@@H](O)[C@H](C(F)(F)F)N[C@@H]1O, C8H12ClF3N2O3**

Frequencies (harmonic, cm-1): 24, 30, 55, 73, 89, 116, 144, 161, 186, 222, 264, 285, 302, 316, 336, 345, 379, 407, 427, 436, 452, 492, 519, 541, 563, 583, 606, 626, 687, 706, 746, 798, 825, 863, 899, 941, 956, 975, 994, 1052, 1099, 1115, 1120, 1144, 1161, 1179, 1190, 1206, 1217, 1253, 1269, 1285, 1291, 1298, 1307, 1332, 1349, 1360, 1384, 1396, 1403, 1416, 1444, 1459, 1468, 1494, 1509, 1581, 1710, 2921, 2972, 3017, 3059, 3082, 3110, 3114, 3174, 3536, 3622, 3658, 3844
Zero-point energy: 138.6 kcal/mol
Entropy at 298.15 K (vibrations below 60 cm^-1 counted as 60): 541.7 J/(mol K)
Rotational constants (GHz): 0.611, 0.249, 0.227

**O=C(CCl)N[C@@H]1C[C@@H](O)[C@H](C(F)(F)F)N[C@H]1O, C8H12ClF3N2O3**

Frequencies (harmonic, cm-1): 23, 38, 60, 83, 90, 101, 129, 165, 184, 196, 224, 262, 321, 351, 362, 370, 400, 424, 449, 463, 466, 505, 542, 570, 576, 608, 624, 650, 658, 700, 763, 795, 813, 881, 900, 939, 942, 974, 994, 1006, 1017, 1101, 1115, 1147, 1158, 1173, 1184, 1203, 1204, 1224, 1267, 1286, 1289, 1306, 1313, 1339, 1350, 1362, 1369, 1383, 1421, 1433, 1446, 1461, 1475, 1491, 1514, 1561, 1717, 3039, 3058, 3076, 3100, 3102, 3109, 3118, 3172, 3564, 3629, 3709, 3786
Zero-point energy: 139.2 kcal/mol
Entropy at 298.15 K (vibrations below 60 cm^-1 counted as 60): 541.5 J/(mol K)
Rotational constants (GHz): 0.717, 0.214, 0.191

**O=C(CCl)N[C@@H]1C[C@H](O)[C@@H](C(F)(F)F)N[C@@H]1O, C8H12ClF3N2O3**

Frequencies (harmonic, cm-1): 23, 39, 51, 62, 82, 93, 124, 155, 182, 210, 237, 247, 286, 288, 301, 330, 342, 405, 411, 438, 464, 494, 510, 516, 552, 576, 590, 624, 681, 697, 749, 778, 794, 867, 900, 940, 957, 986, 994, 1053, 1083, 1102, 1121, 1136, 1158, 1163, 1178, 1195, 1202, 1232, 1270, 1275, 1288, 1294, 1302, 1311, 1336, 1360, 1371, 1392, 1403, 1420, 1435, 1460, 1461, 1500, 1527, 1560, 1743, 3023, 3036, 3049, 3074, 3080, 3109, 3110, 3174, 3552, 3616, 3821, 3849
Zero-point energy: 138.4 kcal/mol
Entropy at 298.15 K (vibrations below 60 cm^-1 counted as 60): 553.7 J/(mol K)
Rotational constants (GHz): 0.992, 0.178, 0.168